**Calculated bond dissociation enthalpies of Nc1ccc(C=CO)cc1 (isolated molecules, 298.15 K, ±0.02 eV)**

{"bond": "O-H", "radicals_formed": "Nc1ccc(C=C[O])cc1 + [H]", "bond_dissociation_enthalpy_ev": 3.230}
{"bond": "N-H", "radicals_formed": "[NH]c1ccc(C=CO)cc1 + [H]", "bond_dissociation_enthalpy_ev": 3.852}
{"bond": "C-N", "radicals_formed": "[NH2] + OC=Cc1cc[c]cc1", "bond_dissociation_enthalpy_ev": 4.526}
{"bond": "C-H", "radicals_formed": "Nc1ccc([C]=CO)cc1 + [H]", "bond_dissociation_enthalpy_ev": 4.534}
{"bond": "C-H", "radicals_formed": "Nc1c[c]c(C=CO)cc1 + [H]", "bond_dissociation_enthalpy_ev": 4.722}
{"bond": "C-O", "radicals_formed": "[CH]=Cc1ccc(N)cc1 + [OH]", "bond_dissociation_enthalpy_ev": 4.732}
{"bond": "C-H", "radicals_formed": "Nc1ccc(C=[C]O)cc1 + [H]", "bond_dissociation_enthalpy_ev": 4.764}
{"bond": "C-H", "radicals_formed": "Nc1[c]cc(C=CO)cc1 + [H]", "bond_dissociation_enthalpy_ev": 4.904}
{"bond": "C-C", "radicals_formed": "Nc1cc[c]cc1 + [CH]=CO", "bond_dissociation_enthalpy_ev": 5.144}